# Deprotonation enthalpies (computed, gas phase, 298.15 K, ±0.6 kcal/mol)

## C=NOC(=O)CC(C)(C)C

| ion formed | atom | deprotonation enthalpy (kcal/mol) |
| --- | --- | --- |
| C=NOC(=O)[CH-]C(C)(C)C | C | 363.8 |

## C#CNCc1cc(O)ccc1C(OC(F)F)OC(F)(F)F

| ion formed | atom | deprotonation enthalpy (kcal/mol) |
| --- | --- | --- |
| C#CNCc1cc([O-])ccc1C(OC(F)F)OC(F)(F)F | O | 330.7 |
| C#C[N-]Cc1cc(O)ccc1C(OC(F)F)OC(F)(F)F | N | 342.0 |
| [C-]#CNCc1cc(O)ccc1C(OC(F)F)OC(F)(F)F | C | 365.0 |

## C=Cc1cccc(C(=O)OCC(=O)O)c1

| ion formed | atom | deprotonation enthalpy (kcal/mol) |
| --- | --- | --- |
| C=Cc1cccc(C(=O)OCC(=O)[O-])c1 | O | 335.1 |
| C=Cc1cccc(C(=O)O[CH-]C(=O)O)c1 | C | 358.3 |

## N#CCC=CC(=O)CS

| ion formed | atom | deprotonation enthalpy (kcal/mol) |
| --- | --- | --- |
| N#C[CH-]C=CC(=O)CS | C | 326.3 |
| N#CCC=CC(=O)C[S-] | S | 335.6 |
| N#CCC=CC(=O)[CH-]S | C | 343.7 |

## COc1ccc(C(CCCl)=NO)cc1

| ion formed | atom | deprotonation enthalpy (kcal/mol) |
| --- | --- | --- |
| COc1ccc(C(CCCl)=N[O-])cc1 | O | 348.0 |

## CC(=O)C(=S)Cc1ccc(F)cc1

| ion formed | atom | deprotonation enthalpy (kcal/mol) |
| --- | --- | --- |
| [CH2-]C(=O)C(=S)Cc1ccc(F)cc1 | C | 348.4 |

## CC(C)(C)c1cnc(C(=O)O)cn1

| ion formed | atom | deprotonation enthalpy (kcal/mol) |
| --- | --- | --- |
| CC(C)(C)c1cnc(C(=O)[O-])cn1 | O | 339.5 |